## Electron affinities of radicals, computed (gas phase, 298.15 K, ±2 kJ/mol)

{"radical": "O=C([N]C(Cl)C1CC1)c1ccccc1", "anion": "O=C([N-]C(Cl)C1CC1)c1ccccc1", "electron_affinity_kj_per_mol": 340}
{"radical": "O=C([N]C(Cl)CO)c1ccccc1", "anion": "O=C([N-]C(Cl)CO)c1ccccc1", "electron_affinity_kj_per_mol": 363}
{"radical": "[O]CC(Cl)NC(=O)c1ccccc1", "anion": "O=C(NC(Cl)C[O-])c1ccccc1", "electron_affinity_kj_per_mol": 266}
{"radical": "O=C([N]C(Cl)[N+](=O)[O-])c1ccccc1", "anion": "O=C([N-]C(Cl)[N+](=O)[O-])c1ccccc1", "electron_affinity_kj_per_mol": 405}
{"radical": "O=C([N]C(F)C(=O)O)c1ccccc1", "anion": "O=C([N-]C(F)C(=O)O)c1ccccc1", "electron_affinity_kj_per_mol": 402}
{"radical": "O=C(O)[C](F)NC(=O)c1ccccc1", "anion": "O=C(N[C-](F)C(=O)O)c1ccccc1", "electron_affinity_kj_per_mol": 198}
{"radical": "[O]C(=O)C(F)NC(=O)c1ccccc1", "anion": "O=C(NC(F)C(=O)[O-])c1ccccc1", "electron_affinity_kj_per_mol": 419}
{"radical": "O=C([N]C(F)CO)c1ccccc1", "anion": "O=C([N-]C(F)CO)c1ccccc1", "electron_affinity_kj_per_mol": 358}
{"radical": "[O]CC(F)NC(=O)c1ccccc1", "anion": "O=C(NC(F)C[O-])c1ccccc1", "electron_affinity_kj_per_mol": 252}
{"radical": "O=C([N]C(F)Cc1ccccc1)c1ccccc1", "anion": "O=C([N-]C(F)Cc1ccccc1)c1ccccc1", "electron_affinity_kj_per_mol": 330}
{"radical": "O=C([N]C(F)F)c1ccccc1", "anion": "O=C([N-]C(F)F)c1ccccc1", "electron_affinity_kj_per_mol": 368}
{"radical": "O=C([N]C(F)S)c1ccccc1", "anion": "O=C([N-]C(F)S)c1ccccc1", "electron_affinity_kj_per_mol": 346}
{"radical": "O=C(NC(F)[S])c1ccccc1", "anion": "O=C(NC(F)[S-])c1ccccc1", "electron_affinity_kj_per_mol": 295}